Computed heats of reaction (isolated molecules, 298.15 K, machine-learned potential, ±4 kJ/mol)

reaction,type,reaction enthalpy (kJ/mol),Gibbs energy of reaction (kJ/mol),log10 K
COC(=O)CC(Cl)C=COc1ccccc1 ⇌ COC(=O)CC=C=COc1ccccc1 + Cl,reverse of the addition of hydrogen chloride to the C=C bond,131.4,79.3,-13.9
COC(=O)CC=CC(O)Oc1ccccc1 ⇌ COC(=O)CC=C=COc1ccccc1 + O,reverse of the addition of water to the C=C bond,124.2,74.3,-13.0
COC(=O)CC=C=COc1ccccc1Cl + Cl ⇌ COC(=O)CC=C=COc1ccccc1 + ClCl,reverse of the chlorination of the aromatic ring,123.7,117.8,-20.6
COC(=O)CC=C=COc1ccc([N+](=O)[O-])cc1 + O ⇌ COC(=O)CC=C=COc1ccccc1 + O[N+](=O)[O-],reverse of the nitration of the aromatic ring with nitric acid,137.2,127.0,-22.3